**Vibrations, computed (isolated molecules, harmonic)**

**CP(C)/C=N\CCl, C4H9ClNP**

Vibrational wavenumbers, cm⁻¹: 32, 71, 145, 182, 192, 214, 242, 278, 296, 500, 514, 683, 717, 734, 769, 836, 873, 908, 945, 976, 1000, 1024, 1230, 1321, 1321, 1334, 1362, 1466, 1469, 1478, 1481, 1516, 1643, 3031, 3036, 3044, 3062, 3121, 3123, 3132, 3141, 3148
Zero-point energy: 332.5 kJ/mol
Entropy at 298.15 K (vibrations below 60 cm^-1 counted as 60): 401.1 J/(mol K)
Rotational constants (GHz): 3.626, 0.946, 0.822

**CO[C@@H]1CCCCC[C@@]1(C)C(C)(C)C, C13H26O**

Vibrational wavenumbers, cm⁻¹: 77, 100, 138, 156, 166, 184, 247, 256, 261, 279, 290, 297, 307, 327, 345, 349, 368, 379, 384, 394, 414, 423, 456, 502, 511, 536, 563, 692, 761, 822, 840, 866, 878, 914, 945, 949, 954, 960, 966, 1000, 1010, 1015, 1044, 1048, 1091, 1098, 1118, 1127, 1144, 1172, 1183, 1190, 1214, 1221, 1234, 1251, 1264, 1272, 1275, 1310, 1324, 1346, 1374, 1380, 1387, 1393, 1396, 1402, 1406, 1406, 1414, 1434, 1478, 1482, 1486, 1488, 1490, 1492, 1494, 1498, 1502, 1504, 1508, 1512, 1518, 1519, 1522, 1528, 2970, 2988, 3010, 3015, 3024, 3029, 3033, 3038, 3038, 3041, 3044, 3048, 3063, 3068, 3083, 3089, 3094, 3102, 3103, 3108, 3113, 3115, 3123, 3128, 3136, 3143
Zero-point energy: 980.7 kJ/mol
Entropy at 298.15 K (vibrations below 60 cm^-1 counted as 60): 493.9 J/(mol K)
Rotational constants (GHz): 0.828, 0.646, 0.471

**CO[C@@H]1CCCCC[C@]1(C)C(C)(C)C, C13H26O**

Vibrational wavenumbers, cm⁻¹: 70, 96, 112, 130, 151, 172, 214, 231, 245, 266, 283, 299, 307, 328, 329, 347, 348, 366, 400, 412, 419, 446, 460, 476, 530, 546, 646, 696, 760, 778, 825, 853, 880, 929, 942, 947, 952, 959, 963, 969, 997, 1037, 1043, 1046, 1082, 1094, 1122, 1131, 1154, 1169, 1184, 1194, 1220, 1233, 1242, 1249, 1262, 1263, 1286, 1316, 1331, 1357, 1370, 1383, 1390, 1397, 1399, 1400, 1407, 1412, 1418, 1430, 1478, 1480, 1486, 1490, 1491, 1496, 1499, 1501, 1504, 1511, 1514, 1519, 1520, 1524, 1530, 1541, 2990, 2994, 3025, 3027, 3028, 3031, 3034, 3035, 3038, 3043, 3050, 3056, 3064, 3069, 3082, 3092, 3096, 3103, 3104, 3111, 3115, 3118, 3130, 3131, 3148, 3154
Zero-point energy: 981.3 kJ/mol
Entropy at 298.15 K (vibrations below 60 cm^-1 counted as 60): 501.4 J/(mol K)
Rotational constants (GHz): 0.956, 0.597, 0.487